Calculated positions (Å), relaxed molecules. Atoms in the order of the SMILES, hydrogens last

C1: at (3.103, -0.883, -2.441)
C2: at (1.968, -0.190, -2.425)
C3: at (1.724, 0.984, -1.527)
C4: at (0.621, 0.720, -0.562)
C5: at (0.014, -0.414, -0.131)
C6: at (-0.934, 0.074, 0.802)
S7: at (-2.080, -0.895, 1.731)
C8: at (-2.847, 0.292, 2.777)
O9: at (-3.049, -1.404, 0.809)
O10: at (-1.309, -1.798, 2.528)
N11: at (-0.908, 1.374, 0.926)
O12: at (0.086, 1.795, 0.053)
H13: at (3.928, -0.626, -1.790)
H14: at (3.238, -1.723, -3.107)
H15: at (1.154, -0.471, -3.083)
H16: at (2.632, 1.229, -0.973)
H17: at (1.457, 1.867, -2.111)
H18: at (0.210, -1.430, -0.418)
H19: at (-3.353, 1.031, 2.166)
H20: at (-3.560, -0.279, 3.368)
H21: at (-2.094, 0.747, 3.411)

SMILES: C=CCc1cc(S(C)(=O)=O)no1

---

N1: at (-4.185, 1.342, -3.733)
C2: at (-3.352, 1.083, -2.971)
C3: at (-2.317, 0.760, -2.032)
C4: at (-1.571, 1.778, -1.435)
C5: at (-0.572, 1.460, -0.530)
C6: at (-0.294, 0.127, -0.215)
C7: at (0.790, -0.187, 0.745)
C8: at (1.448, -1.419, 0.725)
C9: at (2.452, -1.662, 1.649)
C10: at (2.777, -0.669, 2.562)
C11: at (2.083, 0.532, 2.495)
N12: at (1.113, 0.780, 1.614)
C13: at (-1.053, -0.882, -0.812)
C14: at (-2.060, -0.574, -1.713)
H15: at (-1.778, 2.809, -1.684)
H16: at (0.006, 2.238, -0.054)
H17: at (1.196, -2.163, -0.016)
H18: at (2.978, -2.606, 1.648)
H19: at (3.552, -0.812, 3.300)
H20: at (2.314, 1.338, 3.180)
H21: at (-0.878, -1.916, -0.556)
H22: at (-2.650, -1.356, -2.166)

SMILES: N#Cc1ccc(-c2ccccn2)cc1

---

C1: at (2.038, 2.712, 2.300)
C2: at (1.913, 1.589, 1.378)
C3: at (1.802, 0.651, 0.626)
C4: at (1.628, -0.492, -0.273)
C5: at (0.170, -0.838, -0.476)
C6: at (-0.429, -1.849, 0.266)
C7: at (-1.780, -2.135, 0.086)
C8: at (-2.541, -1.421, -0.827)
C9: at (-1.938, -0.412, -1.569)
O10: at (-2.722, 0.264, -2.458)
C11: at (-0.591, -0.119, -1.395)
H12: at (1.082, 3.223, 2.415)
H13: at (2.358, 2.369, 3.283)
H14: at (2.768, 3.435, 1.939)
H15: at (2.091, -0.269, -1.236)
H16: at (2.151, -1.356, 0.138)
H17: at (0.156, -2.408, 0.983)
H18: at (-2.244, -2.921, 0.665)
H19: at (-3.590, -1.633, -0.978)
H20: at (-2.191, 0.933, -2.895)
H21: at (-0.131, 0.676, -1.972)

SMILES: CC#CCc1cccc(O)c1

---

O1: at (3.481, 0.207, 0.768)
C2: at (2.507, 0.405, 0.095)
O3: at (2.416, 0.150, -1.214)
C4: at (1.172, 0.901, 0.641)
N5: at (1.471, 1.622, 1.834)
N6: at (0.377, 2.150, 2.509)
O7: at (0.513, 2.293, 3.706)
O8: at (-0.584, 2.469, 1.836)
O9: at (0.396, -0.252, 0.930)
C10: at (-0.530, -0.627, -0.032)
C11: at (-1.537, 0.241, -0.438)
C12: at (-2.466, -0.199, -1.374)
C13: at (-2.398, -1.491, -1.883)
C14: at (-1.394, -2.352, -1.453)
C15: at (-0.451, -1.919, -0.527)
H16: at (3.255, -0.243, -1.487)
H17: at (0.663, 1.543, -0.071)
H18: at (2.083, 1.156, 2.491)
H19: at (-1.602, 1.231, -0.010)
H20: at (-3.253, 0.468, -1.693)
H21: at (-3.125, -1.827, -2.607)
H22: at (-1.338, -3.359, -1.841)
H23: at (0.340, -2.568, -0.180)

SMILES: O=C(O)[C@H](N[N+](=O)[O-])Oc1ccccc1

---

C1: at (-1.272, -3.021, -0.604)
S2: at (-1.526, -1.771, 0.657)
O3: at (-1.440, -0.468, -0.062)
C4: at (0.011, -2.026, 1.518)
C5: at (1.117, -1.335, 1.263)
C6: at (1.282, -0.396, 0.110)
O7: at (1.378, -0.767, -1.031)
O8: at (1.386, 0.862, 0.534)
C9: at (1.464, 1.868, -0.500)
C10: at (0.069, 2.231, -0.973)
C11: at (-0.715, 2.882, 0.152)
O12: at (-0.514, 4.022, 0.484)
O13: at (-1.626, 2.129, 0.775)
H14: at (-1.153, -3.989, -0.123)
H15: at (-2.159, -3.017, -1.232)
H16: at (-0.385, -2.742, -1.169)
H17: at (-0.051, -2.731, 2.337)
H18: at (1.988, -1.466, 1.893)
H19: at (1.946, 2.717, -0.026)
H20: at (2.070, 1.490, -1.318)
H21: at (-0.426, 1.346, -1.367)
H22: at (0.163, 2.972, -1.765)
H23: at (-1.605, 1.210, 0.450)

SMILES: C[S@](=O)/C=C\C(=O)OCCC(=O)O

---

C1: at (-2.151, 2.376, 0.378)
C2: at (-0.908, 2.135, -0.036)
C3: at (-0.556, 1.243, -1.184)
C4: at (0.315, 0.070, -0.741)
C5: at (0.768, -0.770, -1.927)
O6: at (0.463, -0.534, -3.069)
C7: at (-0.407, -0.833, 0.216)
C8: at (0.127, -1.645, 1.137)
C9: at (1.572, -1.744, 1.408)
O10: at (2.463, -1.248, 0.760)
O11: at (1.808, -2.482, 2.511)
H12: at (-2.349, 3.027, 1.217)
H13: at (-3.002, 1.933, -0.122)
H14: at (-0.077, 2.598, 0.489)
H15: at (-1.463, 0.865, -1.658)
H16: at (-0.013, 1.801, -1.948)
H17: at (1.236, 0.419, -0.269)
H18: at (1.406, -1.629, -1.666)
H19: at (-1.488, -0.834, 0.122)
H20: at (-0.513, -2.253, 1.760)
H21: at (2.767, -2.500, 2.624)

SMILES: C=CC[C@H](C=O)/C=C\C(=O)O